Enthalpies of isomers, computed (gas phase, 298.15 K)

C4H9ClO2Si (±0.4 kcal/mol):

| isomer | enthalpy above the lowest of these (kcal/mol) |
| --- | --- |
| O=C(C[SiH3])[C@H](O)CCl | 5.3 |
| O=C(C[SiH3])C[C@H](O)Cl | 0.0 |

C5H7N3O3 (±0.5 kcal/mol):

| isomer | enthalpy above the lowest of these (kcal/mol) |
| --- | --- |
| C[C@H](N)c1cc([N+](=O)[O-])on1 | 141.1 |
| C#CCNC(=O)[C@H](N)[N+](=O)[O-] | 132.1 |
| CC(=O)N/C=C\C=N\[N+](=O)[O-] | 114.9 |
| O=[N+]([O-])CNCc1cocn1 | 114.8 |
| CN(C[N+](=O)[O-])C(=O)CC#N | 103.7 |
| COC(=O)c1ncc(NO)[nH]1 | 73.7 |
| COCC(=O)Nc1nnco1 | 66.1 |
| COC(=O)[C@H](O)n1nccn1 | 60.7 |
| COC(=O)c1nc(OC)n[nH]1 | 50.5 |
| O=C(O)CCOc1nc[nH]n1 | 39.0 |
| N#C[C@](O)(CC(N)=O)C(N)=O | 17.6 |
| NC(=O)[C@H]1C(=O)NC(=O)[C@@H]1N | 0.0 |

C14H15N7O2 (±0.3 kcal/mol):

| isomer | enthalpy above the lowest of these (kcal/mol) |
| --- | --- |
| COC(=O)[C@]1(CN)NCN[C@H]1C#Cc1cc2cnnnc2cn1 | 2.2 |
| COC(=O)[C@]1(CN)NCN[C@@H]1C#Cc1cc2cnnnc2cn1 | 0.0 |

C5H6N2O3 (±0.2 kcal/mol):

| isomer | enthalpy above the lowest of these (kcal/mol) |
| --- | --- |
| CC(=O)/C=C\C=N/[N+](=O)[O-] | 3.1 |
| CC(=O)/C=C\C=N\[N+](=O)[O-] | 1.8 |
| CC(=O)/C=C/C=N\[N+](=O)[O-] | 1.1 |
| CC(=O)/C=C/C=N/[N+](=O)[O-] | 0.0 |

C14H10N4O (±0.8 kcal/mol):

| isomer | enthalpy above the lowest of these (kcal/mol) |
| --- | --- |
| OCc1cc(C#Cc2cccc3nncnc23)c[nH]1 | 73.9 |
| O=C(Cc1cccnc1)c1ccc2cnnnc2c1 | 52.7 |
| c1cc(Oc2n[nH]c3ccccc23)c2cn[nH]c2c1 | 32.0 |
| O=C(Nc1cnnc2ccccc12)c1cccnc1 | 24.0 |
| O=C(Nc1ccnnc1)c1ccc2ccncc2c1 | 21.7 |
| O=C(Nc1cnccn1)c1ccc2ccncc2c1 | 0.0 |

C4H11NOS (±0.17 kcal/mol):

| isomer | enthalpy above the lowest of these (kcal/mol) |
| --- | --- |
| CC[C@H](N)[S@@](C)=O | 0.2 |
| CC[C@H](N)[S@](C)=O | 0.0 |

C13H14OS (±0.2 kcal/mol):

| isomer | enthalpy above the lowest of these (kcal/mol) |
| --- | --- |
| C=C[C@H](C#CC)OC/C=C\c1cccs1 | 2.2 |
| C=C[C@H](C#CC)OC/C=C/c1cccs1 | 0.0 |

C12H20F3N3O4 (±0.3 kcal/mol):

| isomer | enthalpy above the lowest of these (kcal/mol) |
| --- | --- |
| CN(O)[C@H]1[C@@H](CCCCO)[C@H](/C=N/O)[C@@H]1/C(=N/O)C(F)(F)F | 3.7 |
| CN(O)[C@H]1[C@@H](CCCCO)[C@H](/C=N/O)[C@H]1/C(=N\O)C(F)(F)F | 2.6 |
| CN(O)[C@H]1[C@H](CCCCO)[C@H](/C=N/O)[C@@H]1/C(=N\O)C(F)(F)F | 0.2 |
| CN(O)[C@H]1[C@@H](CCCCO)[C@H](/C=N/O)[C@@H]1/C(=N\O)C(F)(F)F | 0.0 |